Bond lengths and angles, calculated (isolated molecules, atoms numbered as in the SMILES, hydrogens last)

**CN[C@@]1(F)[C@H](C#N)NCN[C@@H]1CO[C@H]1CCCc2cn[nH]c2C1**

bond     length (Å)
C1-N2    1.465
N2-C3    1.415
C3-F4    1.409
C3-C5    1.549
C5-C6    1.469
C6#N7    1.155
C5-N8    1.458
N8-C9    1.447
C9-N10   1.448
N10-C11  1.450
C11-C12  1.524
C12-O13  1.416
O13-C14  1.428
C14-C15  1.526
C15-C16  1.529
C16-C17  1.527
C17-C18  1.495
C18:C19  1.411
C19:N20  1.329
N20:N21  1.343
N21:C22  1.355
C22-C23  1.490
C11-C3   1.538
C23-C14  1.522
C22:C18  1.381

angle       value (degrees)
C1-N2-C3    119.1
N2-C3-F4    112.2
N2-C3-C5    112.6
N2-C3-C11   109.2
F4-C3-C5    105.9
F4-C3-C11   107.6
C5-C3-C11   109.3
C3-C5-C6    112.2
C3-C5-N8    114.2
C6-C5-N8    107.1
C5-C6-N7    177.9
C5-N8-C9    110.7
N8-C9-N10   110.3
C9-N10-C11  111.5

**CN[C@@]1(F)[C@H](C#N)NCN[C@H]1CO[C@@H]1CCCc2cn[nH]c2C1**

bond     length (Å)
C1-N2    1.457
N2-C3    1.430
C3-F4    1.396
C3-C5    1.540
C5-C6    1.469
C6#N7    1.155
C5-N8    1.456
N8-C9    1.459
C9-N10   1.456
N10-C11  1.461
C11-C12  1.525
C12-O13  1.417
O13-C14  1.423
C14-C15  1.528
C15-C16  1.530
C16-C17  1.528
C17-C18  1.496
C18:C19  1.411
C19:N20  1.329
N20:N21  1.343
N21:C22  1.356
C22-C23  1.493
C11-C3   1.543
C23-C14  1.533
C22:C18  1.380

angle       value (degrees)
C1-N2-C3    116.2
N2-C3-F4    107.2
N2-C3-C5    109.8
N2-C3-C11   116.8
F4-C3-C5    106.4
F4-C3-C11   104.8
C5-C3-C11   111.1
C3-C5-C6    110.3
C3-C5-N8    113.4
C6-C5-N8    109.5
C5-C6-N7    177.6
C5-N8-C9    110.8
N8-C9-N10   115.6
C9-N10-C11  112.8

**CCC/C=C\N(C)C**

bond   length (Å)
C1-C2  1.521
C2-C3  1.529
C3-C4  1.495
C4=C5  1.338
C5-N6  1.414
N6-C7  1.451
N6-C8  1.456

angle     value (degrees)
C1-C2-C3  112.2
C2-C3-C4  113.2
C3-C4-C5  126.0
C4-C5-N6  125.3
C5-N6-C7  111.9
C5-N6-C8  114.0
C7-N6-C8  110.8

**CC(C)(C)[C@@]1(Oc2nnon2)C[C@@H](C(N)=O)CC[C@H]1CCO**

bond     length (Å)
C1-C2    1.538
C2-C3    1.534
C2-C4    1.531
C2-C5    1.565
C5-O6    1.487
O6-C7    1.311
C7:N8    1.387
N8:N9    1.259
N9:O10   1.374
O10:N11  1.362
C5-C12   1.526
C12-C13  1.535
C13-C14  1.518
C14-N15  1.360
C14=O16  1.217
C13-C17  1.520
C17-C18  1.524
C18-C19  1.538
C19-C20  1.545
C20-C21  1.521
C21-O22  1.420
C19-C5   1.553
N11:C7   1.307

angle       value (degrees)
C1-C2-C3    106.0
C1-C2-C4    106.7
C1-C2-C5    111.4
C3-C2-C4    109.4
C3-C2-C5    112.5
C4-C2-C5    110.5
C2-C5-O6    106.2
C2-C5-C12   113.9
C2-C5-C19   116.3
O6-C5-C12   110.7
O6-C5-C19   99.6
C12-C5-C19  109.1
C5-O6-C7    126.0
O6-C7-N8    127.4